## Vibrations of COc1ccc(COC(=O)/C=C/C(F)F)cc1, C12H12F2O3 (calculated, isolated molecules, harmonic)

Harmonic vibrations (cm^-1): 17, 26, 35, 57, 84, 105, 114, 120, 161, 207, 238, 254, 283, 296, 340, 383, 414, 425, 433, 473, 518, 532, 588, 625, 646, 720, 730, 732, 778, 830, 839, 864, 892, 910, 963, 980, 994, 1002, 1026, 1033, 1081, 1097, 1109, 1132, 1168, 1183, 1197, 1206, 1213, 1249, 1281, 1285, 1302, 1334, 1339, 1362, 1377, 1405, 1427, 1458, 1480, 1496, 1507, 1518, 1558, 1631, 1664, 1730, 1781, 3024, 3091, 3093, 3106, 3152, 3161, 3176, 3194, 3197, 3197, 3207, 3222
Zero-point energy: 6.079 eV
Entropy at 298.15 K (vibrations below 60 cm^-1 counted as 60): 544.0 J/(mol K)
Rotational constants (GHz): 0.896, 0.158, 0.146